Isomers (calculated, isolated molecules, 298.15 K, machine-learned potential, ±0.2 kcal/mol):

C8H11NO:

isomer: enthalpy above the lowest of these (kcal/mol)
- C#C[C@@H]1C[C@@H](N)CCC1=O: 0.0
- C#C[C@@H]1C[C@H](N)CCC1=O: 1.0

C3H7NO:

- N=CCCO: 22.4
- C[C@@H]1O[C@H]1N: 32.3
- CNC(C)=O: 0.0
- C[C@@H](N)C=O: 17.0
- NC/C=C\O: 23.9
- C/C=[N+](/C)[O-]: 55.7
- C/N=C/OC: 27.5
- CCC(=N)O: 6.2
- COCC=N: 35.8
- CN(C)C=O: 10.0
- C/N=C/CO: 27.2
- CC(C)=NO: 40.8

C13H15Br2F2N5O2:

- O/N=C\[C@@H]1C[C@H](Br)[C@@](Br)(/C=N/O)[C@@H]1C(F)(F)CCc1nccnn1: 4.8
- O/N=C\[C@@H]1C[C@H](Br)[C@@](Br)(/C=N/O)[C@H]1C(F)(F)CCc1nccnn1: 3.6
- O/N=C\[C@@H]1C[C@H](Br)[C@](Br)(/C=N\O)[C@@H]1C(F)(F)CCc1nccnn1: 7.8
- O/N=C/[C@@H]1C[C@H](Br)[C@](Br)(/C=N/O)[C@H]1C(F)(F)CCc1nccnn1: 0.0

C9H9NO3:

- O=[N+]([O-])c1ccc(/C=C\CO)cc1: 2.3
- O=[N+]([O-])c1ccc(/C=C/CO)cc1: 0.0

C10H9NO3:

- CC(=O)/C=C\c1ccc([N+](=O)[O-])cc1: 5.0
- CC(=O)/C=C/c1ccc([N+](=O)[O-])cc1: 0.0

C4H5ClF2O:

- O/C(=C\Cl)CC(F)F: 0.0
- O/C(=C/Cl)CC(F)F: 4.1